Isomers, computed (gas phase, 298.15 K)

C11H9N3 (±3 kJ/mol):

isomer: relative enthalpy (kJ/mol)
Cc1cc(-c2ccc(C#N)cc2)n[nH]1: 0
N#Cc1ccc2nc(C3CC3)[nH]c2c1: 10
N#Cc1nc2ccc(C3CC3)cc2[nH]1: 49

C7H9FO (±0.8 kJ/mol):

F[C@H]1CCC=C1[C@H]1CO1: 0
F[C@H]1CCC=C1[C@@H]1CO1: 5

C11H14O2 (±1 kJ/mol):

OC[C@H]1C[C@H](c2ccccc2)CO1: 0
OC[C@H]1C[C@@H](c2ccccc2)CO1: 0

C5H7NO3S (±1.9 kJ/mol):

CS[C@H]1C(=O)NC(=O)[C@@H]1O: 0
CSCOC(=O)OCC#N: 105
NS(=O)(=O)Cc1ccco1: 129
C#C[C@H](N[S@@](C)=O)C(=O)O: 267
C#CCS(=O)(=O)NCC=O: 299
C#CCNS(=O)(=O)CC=O: 309
O=C1[C@H](S)CC[C@H]1[N+](=O)[O-]: 327
C#C[C@H](CS(C)(=O)=O)N=O: 495

C13H21N (±1 kJ/mol):

C#CN1CCCCC[C@H]2CCCC[C@@H]21: 0
C#CN1CCCCC[C@H]2CCCC[C@H]21: 4

C11H20F2N2O3 (±1.2 kJ/mol):

OCC(F)(F)[C@H]1NC[C@H](CO[C@@H]2CCNC2)CO1: 0
OCC(F)(F)[C@H]1NC[C@@H](CO[C@H]2CCNC2)CO1: 1
OCC(F)(F)[C@H]1NC[C@H](CO[C@H]2CCNC2)CO1: 10

C4H7BrO (±0.7 kJ/mol):

C/C=C\OCBr: 0
C/C=C/OCBr: 0

C9H15NO2 (±2 kJ/mol):

C=C[C@H](CC(=O)O)N/C=C/CC: 0
C=C[C@H](CC)N/C=C\C(=O)OC: 0
C=C[C@H](CC)N/C=C\OC(C)=O: 35
C=C[C@H](CO)N/C=C\CC(C)=O: 68
C=C[C@H](CCO)N/C=C/[C@@H]1CO1: 197